Computed enthalpies of isomers of C15H29N3O2S2 (gas phase, 298.15 K, from a machine-learned potential, ±0.014 eV)

| isomer | enthalpy above the lowest of these (eV) |
| --- | --- |
| CN([C@H]1CNC[C@@H]1S(N)(=O)=O)[C@]12CCCC[C@H]1CCCCS2 | 0.000 |
| CN([C@H]1CNC[C@H]1S(N)(=O)=O)[C@@]12CCCC[C@@H]1CCCCS2 | 0.156 |
| CN([C@H]1CNC[C@H]1S(N)(=O)=O)[C@]12CCCC[C@@H]1CCCCS2 | 0.365 |
| CN([C@H]1CNC[C@H]1S(N)(=O)=O)[C@]12CCCC[C@H]1CCCCS2 | 0.406 |